Geometry and vibrations, calculated (isolated molecules, Å, at the energy minimum)

CC(C)(C)CCCc1ccc(C(F)(F)F)cc1, C14H19F3:

Frequencies (harmonic, cm-1): 7, 17, 26, 34, 81, 106, 144, 170, 199, 224, 235, 272, 280, 311, 334, 338, 341, 349, 407, 411, 416, 422, 446, 495, 539, 584, 595, 620, 646, 740, 747, 758, 786, 820, 852, 856, 880, 946, 950, 959, 964, 972, 978, 991, 1013, 1038, 1050, 1078, 1091, 1098, 1127, 1161, 1175, 1204, 1205, 1210, 1236, 1255, 1286, 1295, 1328, 1339, 1350, 1353, 1359, 1374, 1401, 1403, 1406, 1430, 1449, 1481, 1487, 1493, 1493, 1495, 1502, 1514, 1515, 1525, 1560, 1629, 1668, 3000, 3021, 3024, 3028, 3035, 3038, 3046, 3079, 3088, 3096, 3098, 3100, 3103, 3107, 3110, 3175, 3180, 3208, 3210
Zero-point energy: 8.249 eV
Entropy at 298.15 K (vibrations below 60 cm^-1 counted as 60): 554.6 J/(mol K)
Rotational constants (GHz): 0.930, 0.182, 0.172

36
CC(C)(C)CCCc1ccc(C(F)(F)F)cc1
H 1.257 1.842 1.986
F 2.318 5.361 -1.688
F 2.205 3.868 -3.232
H -2.279 1.136 0.992
F 3.702 3.716 -1.689
H -1.282 1.483 2.395
H -1.670 2.017 -1.125
H -0.084 3.262 -2.550
H -0.503 -4.213 -1.337
C 0.959 2.152 0.992
C -0.683 2.252 -0.751
C 1.856 2.851 0.198
C -1.545 -3.423 1.055
H 0.126 -0.505 1.903
C 0.207 2.953 -1.557
C 1.478 3.249 -1.081
H 0.985 -2.540 1.641
H 2.845 3.084 0.565
H -1.768 -3.019 -1.641
H -1.336 -4.492 0.982
C 2.426 4.044 -1.924
C -0.322 1.841 0.531
C -0.601 -2.635 0.149
H -1.976 -1.034 -0.247
C -0.746 -3.151 -1.282
H -1.435 -3.137 2.101
C -1.267 1.051 1.393
C -0.959 -1.142 0.149
H -2.585 -3.264 0.765
C -0.884 -0.430 1.493
H -0.298 -0.634 -0.560
C 0.842 -2.845 0.605
H 1.112 -3.900 0.531
H -0.077 -2.615 -1.958
H -1.553 -0.909 2.210
H 1.533 -2.275 -0.017

CC(C)CCCC(C)C, C9H20:

Frequencies (harmonic, cm-1): 33, 59, 93, 116, 135, 222, 230, 242, 243, 258, 269, 365, 375, 419, 419, 461, 505, 744, 820, 825, 861, 929, 930, 950, 969, 971, 981, 991, 1054, 1070, 1085, 1132, 1181, 1201, 1206, 1208, 1245, 1268, 1309, 1326, 1337, 1360, 1374, 1378, 1394, 1405, 1407, 1409, 1422, 1422, 1483, 1485, 1496, 1496, 1501, 1501, 1510, 1511, 1511, 1518, 1519, 2999, 3001, 3009, 3010, 3024, 3024, 3026, 3027, 3028, 3038, 3044, 3075, 3095, 3096, 3100, 3101, 3108, 3108, 3116, 3117
Zero-point energy: 7.457 eV
Entropy at 298.15 K (vibrations below 60 cm^-1 counted as 60): 444.5 J/(mol K)
Rotational constants (GHz): 3.777, 0.538, 0.517

29
CC(C)CCCC(C)C
C 1.744 3.228 -1.137
H -0.470 -3.875 1.504
H 2.567 3.515 -1.791
C -1.336 -1.951 1.012
H -1.682 -2.260 0.020
H -0.587 -0.154 1.916
H 0.252 1.735 -2.963
H -2.174 -1.846 3.002
H 0.252 -2.515 2.364
H -0.556 1.844 -0.561
H 2.401 1.212 -0.862
H 0.855 3.773 -1.459
H 0.595 1.740 0.756
H -1.842 0.113 0.723
C -2.484 -2.139 1.997
C 0.364 1.343 -0.238
H 0.643 -2.798 0.667
C -0.158 -2.835 1.403
H 1.980 1.633 -3.302
H 1.114 0.215 -2.721
H -3.345 -1.529 1.721
H 1.986 3.551 -0.124
C -0.944 -0.478 0.932
H -2.804 -3.180 2.036
C 1.492 1.726 -1.193
C 0.109 -0.154 -0.119
C 1.194 1.297 -2.625
H -0.217 -0.556 -1.082
H 1.050 -0.654 0.125

CC(C)CCCC1CCC1, C10H20:

Frequencies (harmonic, cm-1): 36, 48, 76, 118, 132, 169, 218, 230, 248, 265, 353, 390, 414, 451, 487, 630, 745, 768, 791, 828, 849, 910, 929, 936, 948, 958, 972, 987, 991, 1027, 1052, 1079, 1096, 1137, 1163, 1200, 1202, 1205, 1227, 1251, 1258, 1261, 1267, 1279, 1295, 1311, 1334, 1339, 1370, 1376, 1401, 1406, 1412, 1422, 1482, 1483, 1487, 1491, 1496, 1501, 1508, 1511, 1518, 1518, 3000, 3004, 3009, 3016, 3024, 3028, 3029, 3040, 3046, 3047, 3053, 3065, 3073, 3095, 3100, 3108, 3109, 3112, 3116, 3128
Zero-point energy: 7.653 eV
Entropy at 298.15 K (vibrations below 60 cm^-1 counted as 60): 451.4 J/(mol K)
Rotational constants (GHz): 3.828, 0.433, 0.404

30
CC(C)CCCC1CCC1
C -0.258 0.318 0.082
H 1.618 -0.374 -0.715
H -4.162 -0.129 -1.093
H -2.278 2.643 -2.697
C -2.782 1.688 -2.542
C 3.026 -1.694 2.416
H 1.659 1.275 -0.117
C 1.823 -0.226 1.404
H 1.481 0.412 2.224
H -0.641 -0.685 0.285
C -0.826 0.841 -1.231
C 1.615 -1.710 1.790
H -2.800 -1.001 -1.796
C 3.344 -0.463 1.540
H -2.595 1.710 -0.413
H 3.648 -2.579 2.302
C -3.085 -0.278 -1.027
H 1.589 -2.333 0.894
H 0.771 -1.967 2.427
H -0.604 0.954 0.903
H -3.857 1.865 -2.553
H -2.542 1.042 -3.390
H 3.954 0.332 1.964
H 3.766 -0.764 0.580
H 2.983 -1.423 3.470
H -2.868 -0.719 -0.055
C -2.341 1.036 -1.238
H -0.556 0.157 -2.043
H -0.348 1.798 -1.462
C 1.265 0.276 0.092